## Conformers of NS(=O)(=O)c1n[nH]cc1Sc1c[nH]cn1 (calculated, gas phase, atoms numbered as in the SMILES, hydrogens last, machine-learned potential, ±0.4 kJ/mol)

| conformer | shape | energy above the lowest (kJ/mol) |
| --- | --- | --- |
| 1 | H16-N1-S2-O3 -171°; N1-S2-C5-N6 140°; C8-C9-S10-C11 134°; C9-S10-C11-C12 -69°; hydrogen bond N1-H···N15 1.99 Å | 0.0 |
| 2 | H16-N1-S2-O3 -174°; N1-S2-C5-N6 -101°; C8-C9-S10-C11 92°; C9-S10-C11-C12 -122°; hydrogen bond N1-H···N15 2.01 Å | 2.1 |
| 3 | H16-N1-S2-O3 -178°; N1-S2-C5-N6 -4°; C8-C9-S10-C11 90°; C9-S10-C11-C12 101° | 5.6 |